Electron affinities of radicals, calculated (gas phase, 298.15 K, from a machine-learned potential, ±0.5 kcal/mol)

radical             anion                electron affinity (kcal/mol)
CCC([NH])n1cnnc1NC  CCC([NH-])n1cnnc1NC  52.9